**Geometry of C[C@@]12CCCC[C@@H]1C[C@@H]2NC[C@]1(F)CCSC1, C14H24FNS (calculated, gas phase, Å, at the energy minimum)**

41
C14H24FNS
H -2.191 -3.402 -0.635
C 1.560 3.185 1.693
H 0.253 -4.743 0.092
H 2.041 0.641 0.506
H -1.980 -2.107 -1.824
F 0.533 -2.419 -2.191
N -0.319 -0.764 -0.123
C 0.796 1.880 1.831
H 0.445 1.770 2.860
H -1.312 -3.736 -3.541
H -0.533 -0.307 1.872
H 2.436 2.946 -0.270
H -0.408 -2.535 0.960
H 2.527 3.102 2.195
C -0.156 -2.993 -1.102
C 0.402 3.590 -0.489
H 1.003 3.969 2.215
H -2.689 -4.519 -2.744
C -0.406 1.604 0.878
S -0.614 -5.490 -2.033
H 0.609 1.558 -1.047
C -0.138 2.164 -0.525
H 1.206 -2.191 0.330
H 0.516 3.966 -1.507
H -1.054 2.101 -1.115
H 0.134 -0.415 -0.959
C 0.368 -4.413 -0.939
C -0.033 0.107 0.991
H 1.937 -0.055 2.138
C 0.132 -2.125 0.104
H -1.942 1.659 2.392
C 1.739 3.617 0.242
C 1.408 0.531 1.389
C -1.785 1.995 1.366
H -2.553 1.541 0.737
H 1.421 -4.446 -1.210
H 2.181 4.614 0.206
H -0.305 4.253 0.017
H -1.928 3.077 1.342
C -1.614 -3.080 -1.503
C -1.685 -4.131 -2.599

Rotational constants (GHz): 1.139, 0.165, 0.163